**Conformers, calculated (gas phase, atoms numbered as in the SMILES, hydrogens last, from a machine-learned potential, ±0.4 kJ/mol)**

**COC(=O)c1cc(B(O)O)c(F)c(C)c1C(=O)OC**

conformer: shape | relative energy (kJ/mol)
1: C1-O2-C3-O4 1°; O2-C3-C5-C6 10°; C6-C7-B8-O9 -180°; C7-B8-O9-H24 0°; C7-B8-O10-H25 180° | 0.0
2: C1-O2-C3-O4 0°; O2-C3-C5-C6 -2°; C6-C7-B8-O9 0°; C7-B8-O9-H24 -180°; C7-B8-O10-H25 0° | 0.3
3: C1-O2-C3-O4 -3°; O2-C3-C5-C6 158°; C6-C7-B8-O9 5°; C7-B8-O9-H24 2°; C7-B8-O10-H25 -1° | 17.9
4: C1-O2-C3-O4 -4°; O2-C3-C5-C6 148°; C6-C7-B8-O9 -3°; C7-B8-O9-H24 180°; C7-B8-O10-H25 -180° | 28.3

**Nc1nsnc1S(N)(=O)=O**

1: H11-N1-C2-N3 17°; N5-C6-S7-N8 -37°; C6-S7-N8-H13 -64°; hydrogen bond N1-H···O9 2.15 Å | 0.0
2: H11-N1-C2-N3 -18°; N5-C6-S7-N8 49°; C6-S7-N8-H13 114°; hydrogen bond N1-H···O10 2.09 Å | 6.2
3: H11-N1-C2-N3 -15°; N5-C6-S7-N8 137°; C6-S7-N8-H13 -95° | 18.3

**CO[C@](O)(CC(=O)O)Cc1ccc(C#N)cc1**

1: C1-O2-C3-O4 -57°; O2-C3-O4-H21 -71°; O2-C3-C5-C6 61°; C3-C5-C6-O7 42°; C5-C6-O8-H24 -178°; hydrogen bond O4-H···O7 1.91 Å | 0.0
2: C1-O2-C3-O4 -48°; O2-C3-O4-H21 -70°; O2-C3-C5-C6 62°; C3-C5-C6-O7 38°; C5-C6-O8-H24 -178°; hydrogen bond O4-H···O7 1.91 Å | 2.7
3: C1-O2-C3-O4 -60°; O2-C3-O4-H21 -68°; O2-C3-C5-C6 50°; C3-C5-C6-O7 -127°; C5-C6-O8-H24 -179° | 9.2
4: C1-O2-C3-O4 -44°; O2-C3-O4-H21 -69°; O2-C3-C5-C6 61°; C3-C5-C6-O7 41°; C5-C6-O8-H24 -179°; hydrogen bond O4-H···O7 1.90 Å | 9.2
5: C1-O2-C3-O4 54°; O2-C3-O4-H21 67°; O2-C3-C5-C6 -53°; C3-C5-C6-O7 -73°; C5-C6-O8-H24 -179° | 10.9

**FC(F)(F)O[C@H]1CCc2nn[nH]c2C1**

1: F1-C2-O5-C6 63°; C2-O5-C6-C7 104° | 0.0
2: F1-C2-O5-C6 58°; C2-O5-C6-C7 136° | 0.8
3: F1-C2-O5-C6 -177°; C2-O5-C6-C7 104° | 1.6
4: F1-C2-O5-C6 -47°; C2-O5-C6-C7 168° | 2.3
5: F1-C2-O5-C6 40°; C2-O5-C6-C7 68° | 4.4

**CC(C)C(=O)/C=C/[C@H](O)C(F)(F)F**

1: C1-C2-C4-O5 -109°; C2-C4-C6-C7 -174°; C6-C7-C8-O9 -2°; C7-C8-O9-H24 176°; C7-C8-C10-F11 59° | 0.0
2: C1-C2-C4-O5 15°; C2-C4-C6-C7 -177°; C6-C7-C8-O9 -9°; C7-C8-O9-H24 -61°; C7-C8-C10-F11 -54° | 2.0
3: C1-C2-C4-O5 -23°; C2-C4-C6-C7 -3°; C6-C7-C8-O9 -6°; C7-C8-O9-H24 -58°; C7-C8-C10-F11 -175° | 3.1
4: C1-C2-C4-O5 26°; C2-C4-C6-C7 1°; C6-C7-C8-O9 -4°; C7-C8-O9-H24 176°; C7-C8-C10-F11 58° | 3.8
5: C1-C2-C4-O5 -13°; C2-C4-C6-C7 178°; C6-C7-C8-O9 -117°; C7-C8-O9-H24 -54°; C7-C8-C10-F11 -177° | 6.0

**CN(c1ccc(C=O)c(C(=O)O)c1)[C@H]1CCCNC1**

1: C1-N2-C3-C4 -56°; C5-C6-C7-O8 12°; C6-C9-C10-O11 24°; C9-C10-O12-H26 -178°; C1-N2-C14-C15 36°; N2 on C14 equatorial | 0.0
2: C1-N2-C3-C4 172°; C5-C6-C7-O8 12°; C6-C9-C10-O11 -157°; C9-C10-O12-H26 179°; C1-N2-C14-C15 115°; N2 on C14 equatorial | 1.3
3: C1-N2-C3-C4 -165°; C5-C6-C7-O8 7°; C6-C9-C10-O11 24°; C9-C10-O12-H26 -178°; C1-N2-C14-C15 -43°; N2 on C14 axial | 2.6
4: C1-N2-C3-C4 -171°; C5-C6-C7-O8 7°; C6-C9-C10-O11 24°; C9-C10-O12-H26 -178°; C1-N2-C14-C15 -109°; N2 on C14 axial | 4.7
5: C1-N2-C3-C4 64°; C5-C6-C7-O8 10°; C6-C9-C10-O11 22°; C9-C10-O12-H26 -178°; C1-N2-C14-C15 -164°; N2 on C14 axial | 5.1